## Isomers, computed (isolated molecules, 298.15 K)

### C13H18ClNO3S2 (±0.013 eV)

{"isomer": "CC(=O)[C@@H]1CCO[C@@H]2[C@@H]3S[C@H](Cl)S[C@@H]3C[C@@H](C(N)=O)[C@H]21", "delta_h_relative_to_the_lowest_isomer_listed_ev": 0.000}
{"isomer": "CC(=O)[C@@H]1CCO[C@H]2[C@@H]3S[C@@H](Cl)S[C@@H]3C[C@@H](C(N)=O)[C@@H]21", "delta_h_relative_to_the_lowest_isomer_listed_ev": 0.108}
{"isomer": "CC(=O)[C@@H]1CCO[C@@H]2[C@@H]3S[C@H](Cl)S[C@H]3C[C@@H](C(N)=O)[C@H]21", "delta_h_relative_to_the_lowest_isomer_listed_ev": 0.426}
{"isomer": "CC(=O)[C@@H]1CCO[C@H]2[C@@H]3S[C@H](Cl)S[C@@H]3C[C@H](C(N)=O)[C@@H]21", "delta_h_relative_to_the_lowest_isomer_listed_ev": 0.498}

### C11H21BN4O4 (±0.013 eV)

{"isomer": "CC(C)(C)[C@@]1(C#N)N[C@@](/C=N/O)(B(O)OCN)CCO1", "delta_h_relative_to_the_lowest_isomer_listed_ev": 0.000}
{"isomer": "CC(C)(C)[C@@]1(C#N)N[C@](/C=N/O)(B(O)OCN)CCO1", "delta_h_relative_to_the_lowest_isomer_listed_ev": 0.017}
{"isomer": "CC(C)(C)[C@@]1(C#N)N[C@@](/C=N\\O)(B(O)OCN)CCO1", "delta_h_relative_to_the_lowest_isomer_listed_ev": 0.054}

### C14H10N6OS (±0.04 eV)

{"isomer": "O=C(C/N=C/c1ccc2ncncc2c1)Sc1nccnn1", "delta_h_relative_to_the_lowest_isomer_listed_ev": 0.000}
{"isomer": "C(=N\\[C@@H]1Nc2nc(Sc3nnno3)ccc21)/c1ccccc1", "delta_h_relative_to_the_lowest_isomer_listed_ev": 2.136}

### C13H20BrNO4S (±0.013 eV)

{"isomer": "CNC(=O)[C@@]12CC[C@@H](C)[C@]1(S)[C@@](Br)(C(=O)O)[C@@H](OC)C2", "delta_h_relative_to_the_lowest_isomer_listed_ev": 0.000}
{"isomer": "CNC(=O)[C@@]12CC[C@@H](C)[C@@]1(S)[C@](Br)(C(=O)O)[C@@H](OC)C2", "delta_h_relative_to_the_lowest_isomer_listed_ev": 0.630}
{"isomer": "CNC(=O)[C@@]12CC[C@@H](C)[C@@]1(S)[C@@](Br)(C(=O)O)[C@H](OC)C2", "delta_h_relative_to_the_lowest_isomer_listed_ev": 0.879}
{"isomer": "CNC(=O)[C@@]12CC[C@@H](C)[C@@]1(S)[C@@](Br)(C(=O)O)[C@@H](OC)C2", "delta_h_relative_to_the_lowest_isomer_listed_ev": 0.944}